# Isomers, computed (isolated molecules, 298.15 K, ±1.1 kJ/mol)

## C6H5F3O

isomer	relative enthalpy (kJ/mol)
C#CC/C(O)=C\C(F)(F)F	10
C#CC/C(O)=C/C(F)(F)F	0

## C4H5F2N

isomer	relative enthalpy (kJ/mol)
FC/C=C/C=N/F	261
NC#CCC(F)F	158
NC=C=CC(F)F	154
F/C=C/C=N/CF	114
N=C/C=C/C(F)F	82
N#CC[C@H](F)CF	37
C[C@H](C#N)C(F)F	7
N#CCCC(F)F	0